Calculated conformers of C/N=C/C=C\C=O (gas phase, atoms numbered as in the SMILES, hydrogens last, machine-learned potential, ±0.4 kJ/mol):

conformer: shape | ΔE (kJ/mol)
1: N2-C3-C4-C5 179°; C4-C5-C6-O7 3° | 0.0
2: N2-C3-C4-C5 -180°; C4-C5-C6-O7 180° | 5.6
3: N2-C3-C4-C5 27°; C4-C5-C6-O7 -174° | 7.2